Calculated positions (Å), relaxed molecules. Atoms in the order of the SMILES, hydrogens last

## N#C[C@@H]1CCC[C@@H]1ON=O

atom x y z
N1 -1.61 1.88 2.22
C2 -0.81 1.47 1.49
C3 0.17 0.93 0.56
C4 -0.16 1.17 -0.92
C5 0.58 0.04 -1.68
C6 1.12 -0.92 -0.60
C7 0.32 -0.60 0.65
O8 -0.97 -1.21 0.51
N9 -1.44 -1.63 1.81
O10 -2.51 -2.09 1.73
H11 1.15 1.36 0.81
H12 0.14 2.16 -1.23
H13 -1.23 1.08 -1.06
H14 -0.11 -0.48 -2.34
H15 1.38 0.43 -2.30
H16 1.04 -1.97 -0.86
H17 2.17 -0.70 -0.39
H18 0.77 -0.94 1.58

## C=C/C=C(\N)C(=O)Oc1ccccc1

atom x y z
C1 1.29 -4.61 0.41
C2 0.77 -3.65 1.19
C3 0.51 -2.30 0.73
C4 0.04 -1.31 1.53
N5 -0.27 -1.43 2.87
C6 -0.23 0.05 1.00
O7 -0.58 0.96 1.70
O8 -0.04 0.14 -0.34
C9 -0.27 1.40 -0.90
C10 -1.57 1.85 -1.07
C11 -1.77 3.08 -1.70
C12 -0.69 3.82 -2.15
C13 0.60 3.34 -1.98
C14 0.82 2.12 -1.35
H15 1.46 -5.61 0.77
H16 1.55 -4.40 -0.62
H17 0.52 -3.90 2.21
H18 0.70 -2.07 -0.30
H19 -0.38 -0.53 3.32
H20 0.29 -2.08 3.40
H21 -2.40 1.27 -0.70
H22 -2.78 3.45 -1.83
H23 -0.85 4.77 -2.64
H24 1.45 3.91 -2.34
H25 1.81 1.73 -1.21

## CS/N=C\C=C/c1cccs1

atom x y z
C1 -1.19 -4.37 1.39
S2 -1.71 -2.79 0.73
N3 -0.25 -1.97 0.96
C4 -0.18 -0.71 0.68
C5 -1.28 0.14 0.26
C6 -1.15 1.38 -0.26
C7 0.09 2.03 -0.64
C8 1.28 1.50 -1.09
C9 2.25 2.49 -1.38
C10 1.80 3.76 -1.15
S11 0.18 3.76 -0.59
H12 -0.90 -4.27 2.43
H13 -0.36 -4.77 0.80
H14 -2.05 -5.03 1.31
H15 0.79 -0.26 0.83
H16 -2.28 -0.24 0.43
H17 -2.05 1.95 -0.43
H18 1.43 0.45 -1.25
H19 3.24 2.27 -1.75
H20 2.32 4.69 -1.28